Conformers, calculated (gas phase, atoms numbered as in the SMILES, hydrogens last, ±0.4 kJ/mol)

**CC(=O)[C@H]1CC[C@H]([S@@](C)=O)CC1**

{"conformer": "1", "shape": "C1-C2-C4-C5 85°; C6-C7-S8-C9 176°; C2 on C4 equatorial; S8 on C7 equatorial", "energy_above_the_lowest_kj_per_mol": 0.00}
{"conformer": "2", "shape": "C1-C2-C4-C5 152°; C6-C7-S8-C9 175°; C2 on C4 equatorial; S8 on C7 equatorial", "energy_above_the_lowest_kj_per_mol": 0.13}
{"conformer": "3", "shape": "C1-C2-C4-C5 167°; C6-C7-S8-C9 73°; C2 on C4 equatorial; S8 on C7 equatorial", "energy_above_the_lowest_kj_per_mol": 0.44}
{"conformer": "4", "shape": "C1-C2-C4-C5 151°; C6-C7-S8-C9 -62°; C2 on C4 equatorial; S8 on C7 equatorial", "energy_above_the_lowest_kj_per_mol": 4.75}
{"conformer": "5", "shape": "C1-C2-C4-C5 -44°; C6-C7-S8-C9 70°; C2 on C4 equatorial; S8 on C7 equatorial", "energy_above_the_lowest_kj_per_mol": 4.95}

**CC(=O)[C@H]1CC[C@@H](c2ccc(C#N)cc2)CC1**

{"conformer": "1", "shape": "C1-C2-C4-C5 52°; C6-C7-C8-C9 64°; C2 on C4 axial; C8 on C7 equatorial", "energy_above_the_lowest_kj_per_mol": 0.00}
{"conformer": "2", "shape": "C1-C2-C4-C5 79°; C6-C7-C8-C9 -118°; C2 on C4 axial; C8 on C7 equatorial", "energy_above_the_lowest_kj_per_mol": 1.87}
{"conformer": "3", "shape": "C1-C2-C4-C5 69°; C6-C7-C8-C9 -117°; C2 on C4 axial; C8 on C7 equatorial", "energy_above_the_lowest_kj_per_mol": 2.69}
{"conformer": "4", "shape": "C1-C2-C4-C5 176°; C6-C7-C8-C9 -2°; C2 on C4 equatorial; C8 on C7 axial", "energy_above_the_lowest_kj_per_mol": 10.28}
{"conformer": "5", "shape": "C1-C2-C4-C5 83°; C6-C7-C8-C9 179°; C2 on C4 equatorial; C8 on C7 axial", "energy_above_the_lowest_kj_per_mol": 10.88}

**Cc1ccc([C@H]2CC[C@@H](C(C)=O)CC2)cc1**

{"conformer": "1", "shape": "C4-C5-C6-C7 115°; C8-C9-C10-C11 -50°; C5 on C6 equatorial; C10 on C9 axial", "energy_above_the_lowest_kj_per_mol": 0.00}
{"conformer": "2", "shape": "C4-C5-C6-C7 -59°; C8-C9-C10-C11 175°; C5 on C6 equatorial; C10 on C9 axial", "energy_above_the_lowest_kj_per_mol": 0.11}
{"conformer": "3", "shape": "C4-C5-C6-C7 -63°; C8-C9-C10-C11 -72°; C5 on C6 equatorial; C10 on C9 axial", "energy_above_the_lowest_kj_per_mol": 2.73}
{"conformer": "4", "shape": "C4-C5-C6-C7 114°; C8-C9-C10-C11 -90°", "energy_above_the_lowest_kj_per_mol": 22.41}
{"conformer": "5", "shape": "C4-C5-C6-C7 101°; C8-C9-C10-C11 -150°", "energy_above_the_lowest_kj_per_mol": 23.16}

**Cc1ccc([C@H]2CC[C@H](C(C)=O)CC2)cc1**

{"conformer": "1", "shape": "C4-C5-C6-C7 119°; C8-C9-C10-C11 90°; C5 on C6 equatorial; C10 on C9 equatorial", "energy_above_the_lowest_kj_per_mol": 0.00}
{"conformer": "2", "shape": "C4-C5-C6-C7 122°; C8-C9-C10-C11 -44°; C5 on C6 equatorial; C10 on C9 equatorial", "energy_above_the_lowest_kj_per_mol": 3.18}
{"conformer": "3", "shape": "C4-C5-C6-C7 53°; C8-C9-C10-C11 52°; C5 on C6 axial; C10 on C9 axial", "energy_above_the_lowest_kj_per_mol": 11.77}
{"conformer": "4", "shape": "C4-C5-C6-C7 -60°; C8-C9-C10-C11 59°", "energy_above_the_lowest_kj_per_mol": 24.56}
{"conformer": "5", "shape": "C4-C5-C6-C7 -61°; C8-C9-C10-C11 77°", "energy_above_the_lowest_kj_per_mol": 25.51}

**CC(=O)[C@H]1CC[C@@H](c2ccc(Cl)cc2)CC1**

{"conformer": "1", "shape": "C1-C2-C4-C5 52°; C6-C7-C8-C9 -116°; C2 on C4 axial; C8 on C7 equatorial", "energy_above_the_lowest_kj_per_mol": 0.00}
{"conformer": "2", "shape": "C1-C2-C4-C5 89°; C6-C7-C8-C9 47°", "energy_above_the_lowest_kj_per_mol": 22.52}
{"conformer": "3", "shape": "C1-C2-C4-C5 149°; C6-C7-C8-C9 57°", "energy_above_the_lowest_kj_per_mol": 22.79}
{"conformer": "4", "shape": "C1-C2-C4-C5 61°; C6-C7-C8-C9 36°", "energy_above_the_lowest_kj_per_mol": 25.13}
{"conformer": "5", "shape": "C1-C2-C4-C5 75°; C6-C7-C8-C9 -127°", "energy_above_the_lowest_kj_per_mol": 25.26}

**CC(=O)[C@H]1CC[C@@H](c2ccccc2)CC1**

{"conformer": "1", "shape": "C1-C2-C4-C5 50°; C6-C7-C8-C9 64°; C2 on C4 axial; C8 on C7 equatorial", "energy_above_the_lowest_kj_per_mol": 0.00}
{"conformer": "2", "shape": "C1-C2-C4-C5 83°; C6-C7-C8-C9 -4°; C2 on C4 equatorial; C8 on C7 axial", "energy_above_the_lowest_kj_per_mol": 10.17}
{"conformer": "3", "shape": "C1-C2-C4-C5 90°; C6-C7-C8-C9 -110°; C2 on C4 equatorial; C8 on C7 axial", "energy_above_the_lowest_kj_per_mol": 13.80}
{"conformer": "4", "shape": "C1-C2-C4-C5 87°; C6-C7-C8-C9 65°", "energy_above_the_lowest_kj_per_mol": 22.45}
{"conformer": "5", "shape": "C1-C2-C4-C5 164°; C6-C7-C8-C9 59°", "energy_above_the_lowest_kj_per_mol": 24.80}